Conformers (computed, gas phase, atoms numbered as in the SMILES, hydrogens last, machine-learned potential, ±0.1 kcal/mol)

C#C[C@@H]1C[C@@H](F)CCC1=O:

| conformer | shape | relative energy (kcal/mol) |
| --- | --- | --- |
| 1 | differs in other angles | 0.00 |
| 2 | differs in other angles | 0.06 |
| 3 | differs in other angles | 3.04 |
| 4 | differs in other angles | 3.81 |

C=CO[C@@H](/C=C\c1ccccc1)CCl:

| conformer | shape | relative energy (kcal/mol) |
| --- | --- | --- |
| 1 | C1-C2-O3-C4 -2°; C2-O3-C4-C5 80°; O3-C4-C5-C6 -132°; C5-C6-C7-C8 138°; O3-C4-C13-Cl14 69° | 0.00 |
| 2 | C1-C2-O3-C4 -1°; C2-O3-C4-C5 158°; O3-C4-C5-C6 -101°; C5-C6-C7-C8 -140°; O3-C4-C13-Cl14 172° | 0.75 |
| 3 | C1-C2-O3-C4 1°; C2-O3-C4-C5 77°; O3-C4-C5-C6 -130°; C5-C6-C7-C8 -44°; O3-C4-C13-Cl14 -65° | 1.02 |
| 4 | C1-C2-O3-C4 -4°; C2-O3-C4-C5 160°; O3-C4-C5-C6 -100°; C5-C6-C7-C8 39°; O3-C4-C13-Cl14 -61° | 1.55 |
| 5 | C1-C2-O3-C4 -168°; C2-O3-C4-C5 77°; O3-C4-C5-C6 -132°; C5-C6-C7-C8 142°; O3-C4-C13-Cl14 68° | 1.74 |

COC(=O)NCSC:

| conformer | shape | relative energy (kcal/mol) |
| --- | --- | --- |
| 1 | C1-O2-C3-O4 2°; O2-C3-N5-C6 -169°; C3-N5-C6-S7 100°; N5-C6-S7-C8 -65° | 0.00 |
| 2 | C1-O2-C3-O4 -1°; O2-C3-N5-C6 -16°; C3-N5-C6-S7 -96°; N5-C6-S7-C8 64° | 1.78 |
| 3 | C1-O2-C3-O4 1°; O2-C3-N5-C6 18°; C3-N5-C6-S7 72°; N5-C6-S7-C8 67° | 2.56 |